Vibrations, calculated (gas phase, harmonic)

Cc1cc(N[C@H](C)[C@@H]2CCNCN2)c2c(c1F)CCCC2, C17H26FN3:

Vibrational wavenumbers, cm⁻¹: 30, 36, 54, 85, 89, 94, 125, 131, 144, 177, 190, 199, 247, 251, 258, 278, 302, 307, 314, 344, 384, 389, 419, 443, 464, 470, 495, 508, 532, 537, 565, 594, 623, 636, 675, 684, 732, 756, 812, 815, 840, 846, 860, 872, 881, 894, 916, 928, 949, 954, 987, 993, 994, 1034, 1047, 1060, 1062, 1072, 1091, 1104, 1107, 1116, 1141, 1150, 1161, 1162, 1188, 1197, 1208, 1229, 1247, 1270, 1273, 1281, 1292, 1303, 1319, 1342, 1352, 1362, 1367, 1371, 1375, 1384, 1387, 1391, 1394, 1398, 1412, 1422, 1427, 1458, 1475, 1480, 1484, 1488, 1490, 1490, 1496, 1497, 1500, 1504, 1507, 1513, 1514, 1518, 1550, 1639, 1669, 2924, 2936, 2965, 2985, 3021, 3025, 3028, 3030, 3042, 3042, 3044, 3054, 3083, 3084, 3088, 3092, 3099, 3100, 3108, 3122, 3130, 3137, 3201, 3487, 3505, 3531
Zero-point energy: 11.328 eV
Entropy at 298.15 K (vibrations below 60 cm^-1 counted as 60): 601.6 J/(mol K)
Rotational constants (GHz): 0.508, 0.169, 0.139

Cc1cc(NC=O)cc(C(F)(F)CC[Si](C)(C)C)c1OC(F)(F)F, C15H20F5NO2Si:

Vibrational wavenumbers, cm⁻¹: 14, 16, 25, 27, 36, 60, 67, 80, 90, 122, 129, 144, 151, 158, 164, 164, 172, 183, 188, 193, 209, 227, 235, 253, 263, 265, 290, 307, 338, 360, 362, 407, 435, 452, 497, 507, 533, 560, 580, 589, 604, 615, 624, 634, 654, 661, 676, 688, 701, 705, 724, 759, 777, 785, 813, 843, 854, 864, 874, 885, 902, 928, 933, 940, 974, 1023, 1025, 1054, 1065, 1080, 1105, 1141, 1184, 1207, 1210, 1220, 1237, 1246, 1261, 1281, 1289, 1290, 1292, 1297, 1315, 1333, 1375, 1378, 1425, 1431, 1453, 1458, 1459, 1460, 1462, 1472, 1474, 1478, 1487, 1493, 1494, 1523, 1571, 1653, 1660, 1778, 2993, 3016, 3024, 3026, 3026, 3051, 3057, 3068, 3106, 3108, 3108, 3110, 3110, 3111, 3119, 3122, 3142, 3163, 3268, 3630
Zero-point energy: 9.098 eV
Entropy at 298.15 K (vibrations below 60 cm^-1 counted as 60): 737.8 J/(mol K)
Rotational constants (GHz): 0.212, 0.176, 0.124

Cc1cc(NCNCc2ccncc2)c(C(F)(F)F)nc1CN, C15H18F3N5:

Vibrational wavenumbers, cm⁻¹: 18, 25, 31, 40, 47, 58, 69, 80, 122, 148, 158, 173, 196, 221, 245, 254, 269, 301, 321, 327, 350, 365, 383, 386, 425, 440, 473, 485, 490, 510, 546, 564, 587, 597, 607, 676, 680, 709, 717, 742, 752, 754, 791, 805, 814, 856, 871, 896, 896, 946, 982, 991, 1001, 1007, 1009, 1022, 1037, 1059, 1067, 1086, 1089, 1104, 1128, 1133, 1157, 1169, 1183, 1216, 1234, 1244, 1250, 1253, 1268, 1281, 1314, 1317, 1324, 1364, 1376, 1399, 1406, 1414, 1427, 1446, 1472, 1481, 1490, 1502, 1506, 1511, 1516, 1516, 1533, 1545, 1613, 1621, 1649, 1653, 1659, 3002, 3033, 3039, 3072, 3074, 3082, 3109, 3124, 3135, 3170, 3173, 3183, 3192, 3202, 3496, 3543, 3582, 3633
Zero-point energy: 8.932 eV
Entropy at 298.15 K (vibrations below 60 cm^-1 counted as 60): 641.3 J/(mol K)
Rotational constants (GHz): 0.458, 0.145, 0.123

Cc1cc(NN)ccc1/C=N/O, C8H11N3O:

Vibrational wavenumbers, cm⁻¹: 52, 100, 127, 142, 199, 208, 228, 245, 315, 341, 343, 388, 419, 428, 458, 516, 547, 584, 608, 680, 737, 777, 826, 847, 873, 925, 950, 970, 978, 989, 1029, 1063, 1141, 1182, 1216, 1240, 1287, 1300, 1325, 1334, 1354, 1420, 1424, 1453, 1483, 1492, 1524, 1546, 1621, 1662, 1673, 1694, 3047, 3104, 3119, 3131, 3158, 3174, 3207, 3452, 3564, 3604, 3845
Zero-point energy: 5.125 eV
Entropy at 298.15 K (vibrations below 60 cm^-1 counted as 60): 441.7 J/(mol K)
Rotational constants (GHz): 2.633, 0.445, 0.383

Cc1cc(NN)ccc1/C=N\O, C8H11N3O:

Vibrational wavenumbers, cm⁻¹: 23, 83, 117, 158, 194, 226, 249, 259, 287, 351, 365, 414, 436, 447, 521, 543, 563, 618, 625, 700, 738, 780, 834, 856, 867, 917, 919, 939, 978, 981, 1026, 1061, 1111, 1186, 1210, 1235, 1298, 1324, 1330, 1353, 1365, 1405, 1419, 1434, 1498, 1501, 1522, 1539, 1626, 1659, 1686, 1694, 3040, 3105, 3130, 3159, 3189, 3201, 3259, 3452, 3562, 3604, 3842
Zero-point energy: 5.146 eV
Entropy at 298.15 K (vibrations below 60 cm^-1 counted as 60): 439.7 J/(mol K)
Rotational constants (GHz): 1.707, 0.553, 0.422

Cc1cc(NO)c2ccccc2c1, C11H11NO:

Vibrational wavenumbers, cm⁻¹: 86, 98, 118, 168, 196, 207, 252, 294, 333, 373, 431, 436, 476, 511, 538, 574, 624, 640, 647, 756, 772, 788, 834, 852, 878, 891, 904, 968, 994, 995, 1019, 1050, 1054, 1064, 1108, 1154, 1177, 1196, 1235, 1258, 1310, 1378, 1385, 1407, 1415, 1448, 1455, 1482, 1491, 1504, 1510, 1556, 1631, 1651, 1687, 3038, 3101, 3130, 3172, 3176, 3185, 3197, 3208, 3214, 3510, 3828
Zero-point energy: 5.332 eV
Entropy at 298.15 K (vibrations below 60 cm^-1 counted as 60): 430.7 J/(mol K)
Rotational constants (GHz): 1.102, 0.735, 0.443